Computed positions (Å) and forces (eV/Å, ±0.009), one bond to hydrogen stretched or pressed. Atoms in the order of the SMILES, hydrogens last

molecule	bond	relaxed length (Å)	length (Å)	force on H, away from its neighbour (eV/Å)	energy above the relaxed shape (eV)
O=S(=O)(O)CCCO	C5–H10	1.090	1.002	3.736	0.149
CC(=O)NNC(=O)Nc1ccc(C#N)cc1	C16–H26	1.082	0.953	6.607	0.376

O=S(=O)(O)CCCO:

atom x y z Fx Fy Fz
O1 2.102 1.920 -1.189 -0.009 -0.019 -0.001
S2 0.878 1.370 -0.730 -0.029 0.094 0.070
O3 -0.062 2.172 -0.008 0.007 0.001 -0.028
O4 0.168 0.754 -1.984 0.020 -0.013 0.004
C5 1.236 -0.056 0.268 -1.362 2.431 2.161
C6 0.049 -0.584 1.067 0.009 0.030 0.064
C7 -1.104 -1.160 0.264 0.001 -0.034 -0.014
O8 -1.809 -0.187 -0.514 -0.002 0.009 -0.005
H9 -0.712 0.430 -1.676 -0.008 -0.002 0.001
H10 1.624 -0.744 -0.349 1.435 -2.575 -2.295
H11 2.023 0.283 0.939 -0.035 0.050 0.040
H12 0.418 -1.379 1.719 -0.005 0.017 -0.018
H13 -0.322 0.209 1.718 -0.012 0.000 0.012
H14 -0.748 -1.900 -0.452 -0.011 0.009 0.005
H15 -1.804 -1.654 0.939 0.002 0.005 0.002
H16 -1.968 0.587 0.036 0.001 -0.002 -0.001

CC(=O)NNC(=O)Nc1ccc(C#N)cc1:

atom x y z Fx Fy Fz
C1 -1.531 3.115 2.853 0.017 -0.006 -0.010
C2 -0.532 1.996 2.731 -0.011 0.010 -0.009
O3 0.665 2.148 2.756 0.008 0.000 0.006
N4 -1.095 0.736 2.567 -0.049 -0.003 0.008
N5 -0.281 -0.379 2.713 0.021 -0.012 -0.025
C6 0.402 -0.867 1.585 -0.012 0.001 0.024
O7 1.355 -1.597 1.731 -0.008 0.012 -0.008
N8 -0.160 -0.496 0.397 0.010 0.002 -0.031
C9 0.261 -0.849 -0.888 0.090 -0.096 -0.087
C10 1.330 -1.713 -1.139 0.009 -0.001 0.077
C11 1.672 -2.008 -2.450 -0.027 0.021 -0.014
C12 0.963 -1.457 -3.518 0.007 0.000 -0.041
C13 1.328 -1.770 -4.868 -0.027 0.020 0.106
N14 1.620 -2.021 -5.959 0.022 -0.019 -0.088
C15 -0.106 -0.595 -3.263 0.093 -0.069 -0.047
C16 -0.451 -0.297 -1.959 4.891 -3.932 -1.087
H17 -1.586 3.418 3.897 0.001 0.009 0.010
H18 -1.176 3.962 2.274 -0.005 -0.012 0.007
H19 -2.524 2.827 2.516 -0.009 0.001 -0.003
H20 -2.040 0.599 2.891 0.029 0.009 -0.005
H21 0.365 -0.309 3.488 0.003 -0.001 0.005
H22 -0.919 0.159 0.461 -0.008 0.010 0.023
H23 1.879 -2.137 -0.316 -0.005 0.005 -0.024
H24 2.499 -2.673 -2.648 0.018 -0.017 -0.004
H25 -0.658 -0.165 -4.086 0.006 -0.008 0.025
H26 -1.181 0.290 -1.786 -5.063 4.076 1.187